Computed conformers (gas phase, atoms numbered as in the SMILES, hydrogens last, machine-learned potential, ±0.1 kcal/mol)

CC(=O)O/C=C\CCc1ccccc1

| conformer | shape | energy above the lowest (kcal/mol) |
| --- | --- | --- |
| 1 | C1-C2-O4-C5 -179°; C2-O4-C5-C6 161°; C5-C6-C7-C8 -93°; C6-C7-C8-C9 70°; C7-C8-C9-C10 86° | 0.00 |
| 2 | C1-C2-O4-C5 -180°; C2-O4-C5-C6 -180°; C5-C6-C7-C8 -113°; C6-C7-C8-C9 -62°; C7-C8-C9-C10 -77° | 1.63 |
| 3 | C1-C2-O4-C5 -180°; C2-O4-C5-C6 180°; C5-C6-C7-C8 -109°; C6-C7-C8-C9 -180°; C7-C8-C9-C10 90° | 1.71 |
| 4 | C1-C2-O4-C5 -180°; C2-O4-C5-C6 180°; C5-C6-C7-C8 114°; C6-C7-C8-C9 178°; C7-C8-C9-C10 89° | 1.71 |

O=P(O)(O)Oc1ncccc1Cl

| conformer | shape | energy above the lowest (kcal/mol) |
| --- | --- | --- |
| 1 | O1-P2-O3-H13 161°; O1-P2-O4-H14 -21°; O1-P2-O5-C6 -174°; P2-O5-C6-N7 21°; hydrogen bond O3-H···N7 1.84 Å | 0.00 |
| 2 | O1-P2-O3-H13 11°; O1-P2-O4-H14 -76°; O1-P2-O5-C6 70°; P2-O5-C6-N7 26°; hydrogen bond O4-H···N7 1.96 Å | 0.06 |
| 3 | O1-P2-O3-H13 -172°; O1-P2-O4-H14 -71°; O1-P2-O5-C6 67°; P2-O5-C6-N7 26°; hydrogen bond O4-H···N7 2.01 Å | 1.35 |

CC(C)(C)[C@@H](O)CC(=O)CC1CCC1

| conformer | shape | energy above the lowest (kcal/mol) |
| --- | --- | --- |
| 1 | C1-C2-C5-O6 177°; C2-C5-O6-H25 -172°; C2-C5-C7-C8 176°; C5-C7-C8-O9 10°; C7-C8-C10-C11 176°; hydrogen bond O6-H···O9 2.05 Å | 0.00 |
| 2 | C1-C2-C5-O6 60°; C2-C5-O6-H25 -174°; C2-C5-C7-C8 177°; C5-C7-C8-O9 13°; C7-C8-C10-C11 -174°; hydrogen bond O6-H···O9 2.02 Å | 0.02 |
| 3 | C1-C2-C5-O6 177°; C2-C5-O6-H25 -172°; C2-C5-C7-C8 176°; C5-C7-C8-O9 9°; C7-C8-C10-C11 -171°; hydrogen bond O6-H···O9 2.04 Å | 0.64 |
| 4 | C1-C2-C5-O6 58°; C2-C5-O6-H25 -170°; C2-C5-C7-C8 180°; C5-C7-C8-O9 -2°; C7-C8-C10-C11 58°; hydrogen bond O6-H···O9 2.08 Å | 1.34 |
| 5 | C1-C2-C5-O6 55°; C2-C5-O6-H25 92°; C2-C5-C7-C8 -73°; C5-C7-C8-O9 -41°; C7-C8-C10-C11 175°; hydrogen bond O6-H···O9 1.91 Å | 1.83 |

C#CC[C@@H]1C=C(Oc2ccccc2)C1

| conformer | shape | energy above the lowest (kcal/mol) |
| --- | --- | --- |
| 1 | C2-C3-C4-C5 170°; C5-C6-O7-C8 5°; C6-O7-C8-C9 62° | 0.00 |
| 2 | C2-C3-C4-C5 50°; C5-C6-O7-C8 -8°; C6-O7-C8-C9 123° | 0.10 |
| 3 | C2-C3-C4-C5 -69°; C5-C6-O7-C8 5°; C6-O7-C8-C9 59° | 0.20 |
| 4 | C2-C3-C4-C5 52°; C5-C6-O7-C8 4°; C6-O7-C8-C9 -120° | 0.58 |
| 5 | C2-C3-C4-C5 170°; C5-C6-O7-C8 178°; C6-O7-C8-C9 99° | 1.69 |